Proton affinities of CP(C)CS(=O)(=O)O, calculated (gas phase, 298.15 K, from a machine-learned potential, ±0.5 kcal/mol)

| ion formed | atom | proton affinity (kcal/mol) |
| --- | --- | --- |
| C[PH+](C)CS(=O)(=O)O | P | 217.8 |
| CP(C)CS(=O)(O)=[OH+] | O | 189.5 |